# Calculated reaction energies (gas phase, 298.15 K, machine-learned potential, ±1.1 kcal/mol)

reaction,reaction enthalpy (kcal/mol)
C#CC(=O)c1ccc(CNc2nccc(C(=O)O)n2)cc1 + O[N+](=O)[O-] (nitric acid) ⇌ C#CC(=O)c1ccc(CNc2nccc(C(=O)O)n2)c([N+](=O)[O-])c1 + O (water),-27.6
C#CC(=O)c1ccc(CNc2nccc(C(=O)O)n2)cc1 + C#N (hydrogen cyanide) ⇌ C#CC(O)(C#N)c1ccc(CNc2nccc(C(=O)O)n2)cc1,-1.7
C#CC(=O)c1ccc(CNc2nccc(C(=O)O)n2)cc1 + CO (methanol) ⇌ C#CC(O)(OC)c1ccc(CNc2nccc(C(=O)O)n2)cc1,-3.6
C#CC(=O)c1ccc(CNc2nccc(C(=O)O)n2)cc1 + O[N+](=O)[O-] (nitric acid) ⇌ C#CC(=O)c1ccc(CNc2ncc([N+](=O)[O-])c(C(=O)O)n2)cc1 + O (water),-17.4
C#CC(=O)c1ccc(CNc2nccc(C(=O)O)n2)cc1 + C (methane) ⇌ C#CC=O (formylacetylene) + Cc1ccc(CNc2nccc(C(=O)O)n2)cc1,12.2
C#CC(=O)c1ccc(CNc2nccc(C(=O)O)n2)cc1 + CO (methanol) ⇌ C#CC(=O)c1ccc(CNc2nccc(C(=O)OC)n2)cc1 + O (water),-2.7
C#CC(=O)c1ccc(CNc2nccc(C(=O)O)n2)cc1 + ClCl (chlorine) ⇌ C#CC(=O)c1ccc(CNc2nccc(C(=O)O)n2)c(Cl)c1 + Cl (hydrogen chloride),-28.6
C#CC(=O)c1ccc(CNc2nccc(C(=O)O)n2)cc1 + O (water) ⇌ C#CC(O)(O)c1ccc(CNc2nccc(C(=O)O)n2)cc1,-0.2
C#CC(C(N)=O)(c1ccc(C(=O)O)cn1)[N+](=O)[O-] + O (water) ⇌ C#CC(C(=O)O)(c1ccc(C(=O)O)cn1)[N+](=O)[O-] + N (ammonia),3.4
C#CC(C(N)=O)(c1ccc(C(=O)O)cn1)[N+](=O)[O-] + [H][H] (hydrogen) ⇌ C=CC(C(N)=O)(c1ccc(C(=O)O)cn1)[N+](=O)[O-],-46.5
C#CC(C(N)=O)(c1ccc(C(=O)O)cn1)[N+](=O)[O-] + ClCl (chlorine) ⇌ C#CC(C(N)=O)(c1ccc(C(=O)O)c(Cl)n1)[N+](=O)[O-] + Cl (hydrogen chloride),-24.9
C#CC(C(N)=O)(c1ccc(C(=O)O)cn1)[N+](=O)[O-] + CN (methylamine) ⇌ C#CC(C(N)=O)(c1ccc(C(=O)NC)cn1)[N+](=O)[O-] + O (water),-6.3
C#CC(C(N)=O)(c1ccc(C(=O)O)cn1)[N+](=O)[O-] + O[N+](=O)[O-] (nitric acid) ⇌ C#CC(C(N)=O)(c1cc([N+](=O)[O-])c(C(=O)O)cn1)[N+](=O)[O-] + O (water),-19.7
C#CC(C(N)=O)(c1ccc(C(=O)O)cn1)[N+](=O)[O-] + O[N+](=O)[O-] (nitric acid) ⇌ C#CC(C(N)=O)(c1ncc(C(=O)O)cc1[N+](=O)[O-])[N+](=O)[O-] + O (water),-23.8
C#CC(C(N)=O)(c1ccc(C(=O)O)cn1)[N+](=O)[O-] + C (methane) ⇌ C#CC(c1ccc(C(=O)O)cn1)[N+](=O)[O-] + CC(N)=O (acetamide),-1.3
C#CC(C(N)=O)(c1ccc(C(=O)O)cn1)[N+](=O)[O-] ⇌ C#CC(C(N)=O)(c1ccccn1)[N+](=O)[O-] + O=C=O (carbon dioxide),-5.4
C#CC(C(N)=O)n1nc(C#N)c(C(COC(F)(F)F)NC)n1 + [H][H] (hydrogen) ⇌ C=CC(C(N)=O)n1nc(C#N)c(C(COC(F)(F)F)NC)n1,-43.8
C#CC(C(N)=O)n1nc(C#N)c(C(COC(F)(F)F)NC)n1 + C (methane) ⇌ C#C (acetylene) + CNC(COC(F)(F)F)c1nn(C(C)C(N)=O)nc1C#N,0.0
C#CC(C(N)=O)n1nc(C#N)c(C(COC(F)(F)F)NC)n1 + ClCl (chlorine) ⇌ C#CC(C(N)=O)n1nc(C#N)c(C(NC)C(Cl)OC(F)(F)F)n1 + Cl (hydrogen chloride),-27.1
C#CC(C(N)=O)n1nc(C#N)c(C(COC(F)(F)F)NC)n1 + C (methane) ⇌ C#CC (propyne) + CNC(COC(F)(F)F)c1nn(CC(N)=O)nc1C#N,-2.3
C#CC(C(N)=O)n1nc(C#N)c(C(COC(F)(F)F)NC)n1 + ClCl (chlorine) ⇌ C#CC(C(N)=O)n1nc(C#N)c(C(Cl)(COC(F)(F)F)NC)n1 + Cl (hydrogen chloride),-30.1
C#CC(C(N)=O)n1nc(C#N)c(C(COC(F)(F)F)NC)n1 + O (water) ⇌ C#CC(C(=O)O)n1nc(C#N)c(C(COC(F)(F)F)NC)n1 + N (ammonia),5.5
C#CC(C(N)=O)n1nc(C#N)c(C(COC(F)(F)F)NC)n1 + O (water) ⇌ C#CC(C(N)=O)n1nc(C(N)=O)c(C(COC(F)(F)F)NC)n1,-23.8